# Conformers of CP(C)c1cccc(NS(=O)(=O)[C@H]2CC[C@@H]3CCCC[C@H]3SC2)c1, computed (isolated molecules, atoms numbered as in the SMILES, hydrogens last, ±0.1 kcal/mol)

conformer: shape, ΔE (kcal/mol)
1: C1-P2-C4-C5 73°; C7-C8-N9-S10 -137°; C8-N9-S10-O11 167°; N9-S10-C13-C14 58°; C15 on C16 equatorial; S22 on C21 equatorial, 0.00
2: C1-P2-C4-C5 -100°; C7-C8-N9-S10 -51°; C8-N9-S10-O11 63°; N9-S10-C13-C14 171°; C15 on C16 equatorial; S22 on C21 equatorial, 0.71
3: C1-P2-C4-C5 -75°; C7-C8-N9-S10 -139°; C8-N9-S10-O11 162°; N9-S10-C13-C14 57°; C15 on C16 equatorial; S22 on C21 equatorial, 1.47
4: C1-P2-C4-C5 -172°; C7-C8-N9-S10 53°; C8-N9-S10-O11 -3°; N9-S10-C13-C14 -61°; C15 on C16 equatorial; S22 on C21 equatorial, 3.10
5: C1-P2-C4-C5 -82°; C7-C8-N9-S10 -53°; C8-N9-S10-O11 -169°; N9-S10-C13-C14 163°; C15 on C16 equatorial; S22 on C21 equatorial, 3.96